Reaction enthalpies from bond strengths (computed, gas phase, 298.15 K, bond dissociation enthalpies in kJ/mol, from a machine-learned potential, ±2 kJ/mol)

CC(=O)C1CCCCC1F + [H][H] → O=CC1CCCCC1F + C; broken C-C in CC(=O)C1CCCCC1F 357, H-H in [H][H] 435; formed C-H in O=CC1CCCCC1F 374, C-H in C 438; ΔH 792 - 812 = -20 kJ/mol